# Effects of one substituent (calculated, isolated molecules, 298.15 K, machine-learned potential, ±0.5 kcal/mol)

## Bond dissociation enthalpy

| substituent | molecule | product | bond dissociation enthalpy (kcal/mol) |
| --- | --- | --- | --- |
| vinyl | C=CCOCC(N)=O | C=C[CH]OCC(N)=O + [H] | 81.2 |
| ethynyl | C#CCOCC(N)=O | C#C[CH]OCC(N)=O + [H] | 85.0 |
| methoxycarbonyl | COC(=O)COCC(N)=O | COC(=O)[CH]OCC(N)=O + [H] | 89.0 |
| nitro | NC(=O)COC[N+](=O)[O-] | NC(=O)CO[CH][N+](=O)[O-] + [H] | 93.6 |
| cyclobutyl | NC(=O)COCC1CCC1 | NC(=O)CO[CH]C1CCC1 + [H] | 94.7 |
| hydroxymethyl | NC(=O)COCCO | NC(=O)CO[CH]CO + [H] | 95.1 |
| amino | NCOCC(N)=O | N[CH]OCC(N)=O + [H] | 95.1 |
| tert-butyl | CC(C)(C)COCC(N)=O | CC(C)(C)[CH]OCC(N)=O + [H] | 96.7 |
| trifluoromethyl | NC(=O)COCC(F)(F)F | NC(=O)CO[CH]C(F)(F)F + [H] | 96.8 |
| chloro | NC(=O)COCCl | NC(=O)CO[CH]Cl + [H] | 96.9 |
| H | COCC(N)=O | [CH2]OCC(N)=O + [H] | 97.1 |
| acetoxy | CC(=O)OCOCC(N)=O | CC(=O)O[CH]OCC(N)=O + [H] | 97.8 |

| substituent | molecule | product | bond dissociation enthalpy (kcal/mol) |
| --- | --- | --- | --- |
| 4-cyanophenyl | CSCC(=O)SCc1ccc(C#N)cc1 | CSCC(=O)S[CH]c1ccc(C#N)cc1 + [H] | 84.6 |
| 4-chlorophenyl | CSCC(=O)SCc1ccc(Cl)cc1 | CSCC(=O)S[CH]c1ccc(Cl)cc1 + [H] | 85.3 |
| cyclopropyl | CSCC(=O)SCC1CC1 | CSCC(=O)S[CH]C1CC1 + [H] | 93.4 |
| H | CSCC(=O)SC | [CH2]SC(=O)CSC + [H] | 95.5 |
| methoxymethyl | COCCSC(=O)CSC | COC[CH]SC(=O)CSC + [H] | 96.3 |
| methylsulfonyl | CSCC(=O)SCS(C)(=O)=O | CSCC(=O)S[CH]S(C)(=O)=O + [H] | 96.4 |
| 2-hydroxyethyl | CSCC(=O)SCCCO | CSCC(=O)S[CH]CCO + [H] | 96.7 |
| carboxymethyl | CSCC(=O)SCCC(=O)O | CSCC(=O)S[CH]CC(=O)O + [H] | 97.3 |

## Imine formation with methylamine with CN

| substituent | molecule | product | reaction enthalpy (kcal/mol) |
| --- | --- | --- | --- |
| H | O=CCc1ccco1 | CN=CCc1ccco1 + O | -5.3 |
| vinyl | C=CC(=O)Cc1ccco1 | C=CC(Cc1ccco1)=NC + O | -2.3 |
| 4-(trifluoromethyl)phenyl | O=C(Cc1ccco1)c1ccc(C(F)(F)F)cc1 | CN=C(Cc1ccco1)c1ccc(C(F)(F)F)cc1 + O | -1.8 |
| hydroxymethyl | O=C(CO)Cc1ccco1 | CN=C(CO)Cc1ccco1 + O | -1.7 |
| allyl | C=CCC(=O)Cc1ccco1 | C=CCC(Cc1ccco1)=NC + O | -0.5 |
| benzyl | O=C(Cc1ccccc1)Cc1ccco1 | CN=C(Cc1ccccc1)Cc1ccco1 + O | -0.5 |
| methyl | CC(=O)Cc1ccco1 | CN=C(C)Cc1ccco1 + O | -0.4 |